## Computed geometry and vibrations (gas phase, Å, at the energy minimum)

### CS[C@]1(SC(F)(F)F)C[C@H]1OC[N+](=O)[O-], C6H8F3NO3S2

Vibrational wavenumbers, cm⁻¹: 20, 32, 36, 53, 67, 91, 114, 138, 156, 186, 203, 252, 277, 316, 338, 349, 401, 419, 464, 504, 547, 552, 567, 582, 589, 716, 736, 773, 810, 818, 900, 906, 971, 979, 1018, 1037, 1087, 1114, 1139, 1157, 1164, 1183, 1211, 1215, 1270, 1315, 1353, 1366, 1390, 1415, 1473, 1474, 1488, 1492, 1634, 3037, 3067, 3125, 3149, 3161, 3173, 3184, 3262
Zero-point energy: 95.8 kcal/mol
Entropy at 298.15 K (vibrations below 60 cm^-1 counted as 60): 542.1 J/(mol K)
Rotational constants (GHz): 0.810, 0.283, 0.255

23
CS[C@]1(SC(F)(F)F)C[C@H]1OC[N+](=O)[O-] C6H8F3NO3S2
C 2.61 -0.02 -0.40
S 1.47 -0.20 -1.78
C -0.05 -0.34 -0.87
S -0.29 -1.78 0.15
C -0.95 -2.93 -1.08
F -1.01 -4.13 -0.50
F -0.21 -3.02 -2.17
F -2.19 -2.61 -1.48
C -1.26 0.33 -1.51
C -0.62 0.98 -0.35
O -1.37 0.99 0.83
C -0.63 1.00 1.98
N -0.05 2.38 2.29
O -0.24 3.29 1.51
O 0.58 2.44 3.33
H 2.39 0.89 0.16
H 3.61 0.06 -0.82
H 2.56 -0.89 0.24
H -1.12 0.76 -2.49
H -2.21 -0.14 -1.32
H 0.00 1.85 -0.50
H -1.26 0.77 2.82
H 0.24 0.35 1.95

### CS[C@]1(SCC#N)CCNC1, C7H12N2S2

Vibrational wavenumbers, cm⁻¹: 26, 45, 76, 91, 154, 164, 179, 207, 226, 275, 295, 334, 352, 406, 421, 508, 625, 692, 738, 742, 794, 832, 864, 867, 938, 942, 945, 974, 980, 992, 1044, 1058, 1127, 1137, 1223, 1226, 1256, 1268, 1304, 1324, 1330, 1350, 1371, 1449, 1472, 1488, 1492, 1493, 1500, 1519, 2293, 3030, 3046, 3058, 3063, 3068, 3116, 3125, 3127, 3133, 3139, 3147, 3511
Zero-point energy: 117.2 kcal/mol
Entropy at 298.15 K (vibrations below 60 cm^-1 counted as 60): 467.4 J/(mol K)
Rotational constants (GHz): 1.109, 0.701, 0.559

23
CS[C@]1(SCC#N)CCNC1 C7H12N2S2
C -0.79 -2.65 0.37
S -1.35 -0.98 -0.03
C 0.21 -0.06 -0.08
S 1.12 -0.08 1.50
C -0.13 0.57 2.64
C -0.30 2.02 2.55
N -0.45 3.16 2.46
C -0.14 1.35 -0.62
C 0.19 1.26 -2.13
N 0.62 -0.11 -2.43
C 1.16 -0.59 -1.17
H -0.12 -2.62 1.22
H -0.31 -3.13 -0.48
H -1.69 -3.21 0.63
H -1.08 0.07 2.44
H 0.21 0.32 3.64
H -1.18 1.60 -0.42
H 0.48 2.10 -0.12
H 1.00 1.95 -2.37
H -0.66 1.53 -2.76
H -0.20 -0.66 -2.64
H 1.26 -1.68 -1.17
H 2.15 -0.16 -1.02

### CS[C@]1(SCCCn2cccn2)C[C@H]2CCO[C@H]2[C@@H](NC(C)=O)C1, C17H27N3O2S2

Vibrational wavenumbers, cm⁻¹: 13, 21, 26, 45, 54, 63, 68, 72, 79, 88, 97, 99, 118, 131, 147, 177, 184, 195, 201, 231, 232, 263, 271, 310, 328, 344, 361, 366, 388, 432, 456, 478, 498, 516, 593, 615, 630, 646, 671, 690, 697, 721, 731, 740, 755, 759, 810, 817, 840, 840, 852, 882, 894, 913, 926, 933, 937, 948, 961, 984, 988, 1000, 1007, 1009, 1032, 1044, 1045, 1061, 1063, 1067, 1070, 1072, 1111, 1128, 1137, 1144, 1154, 1176, 1182, 1220, 1234, 1235, 1239, 1244, 1262, 1272, 1282, 1286, 1315, 1320, 1321, 1326, 1336, 1345, 1356, 1362, 1368, 1386, 1386, 1394, 1402, 1409, 1414, 1424, 1440, 1475, 1479, 1483, 1488, 1492, 1493, 1495, 1498, 1500, 1509, 1512, 1539, 1545, 1557, 1732, 2993, 3030, 3032, 3039, 3044, 3045, 3046, 3056, 3062, 3063, 3079, 3084, 3086, 3090, 3100, 3103, 3108, 3117, 3124, 3135, 3136, 3145, 3155, 3254, 3260, 3281, 3635
Zero-point energy: 272.0 kcal/mol
Entropy at 298.15 K (vibrations below 60 cm^-1 counted as 60): 723.2 J/(mol K)
Rotational constants (GHz): 0.394, 0.081, 0.074

51
CS[C@]1(SCCCn2cccn2)C[C@H]2CCO[C@H]2[C@@H](NC(C)=O)C1 C17H27N3O2S2
C 1.11 2.34 1.67
S -0.39 1.34 1.67
C 0.14 -0.09 0.66
S 0.42 0.37 -1.08
C -1.22 0.92 -1.59
C -1.11 1.69 -2.90
C -2.49 2.10 -3.40
N -2.41 2.85 -4.63
C -2.59 2.40 -5.89
C -2.33 3.46 -6.74
C -1.99 4.51 -5.88
N -2.04 4.14 -4.60
C -0.94 -1.16 0.80
C -1.07 -1.74 2.21
C -1.74 -3.11 2.17
C -0.59 -4.05 1.81
O 0.62 -3.37 2.18
C 0.28 -2.13 2.81
C 1.40 -1.14 2.58
N 2.65 -1.73 3.01
C 3.71 -0.94 3.35
C 4.99 -1.67 3.65
O 3.62 0.28 3.39
C 1.47 -0.68 1.13
H 1.45 2.48 0.65
H 1.89 1.89 2.28
H 0.83 3.30 2.09
H -1.88 0.05 -1.72
H -1.62 1.55 -0.80
H -0.51 2.58 -2.75
H -0.62 1.08 -3.66
H -3.10 1.22 -3.59
H -2.99 2.72 -2.66
H -2.89 1.38 -6.08
H -2.38 3.46 -7.81
H -1.72 5.53 -6.12
H -0.69 -1.96 0.09
H -1.91 -0.76 0.50
H -1.59 -1.05 2.86
H -2.55 -3.17 1.44
H -2.15 -3.36 3.15
H -0.54 -4.27 0.75
H -0.64 -5.00 2.35
H 0.17 -2.30 3.89
H 1.22 -0.27 3.22
H 2.78 -2.71 2.86
H 5.44 -1.22 4.54
H 5.68 -1.52 2.82
H 4.85 -2.73 3.81
H 1.70 -1.54 0.50
H 2.28 0.04 1.02

### CS[C@]1(SCCCn2cccn2)C[C@H]2CCO[C@@H]2[C@H](NC(C)=O)C1, C17H27N3O2S2

Vibrational wavenumbers, cm⁻¹: 14, 20, 40, 41, 49, 55, 64, 72, 79, 86, 88, 113, 126, 139, 154, 183, 199, 202, 218, 227, 239, 252, 281, 316, 335, 350, 373, 387, 411, 415, 432, 458, 467, 549, 578, 610, 617, 630, 662, 664, 673, 684, 705, 714, 742, 772, 818, 824, 836, 861, 867, 888, 897, 900, 908, 932, 942, 951, 954, 974, 983, 986, 992, 996, 1012, 1031, 1043, 1060, 1065, 1073, 1090, 1101, 1114, 1117, 1128, 1149, 1162, 1170, 1172, 1198, 1224, 1237, 1246, 1246, 1268, 1287, 1291, 1296, 1307, 1313, 1322, 1325, 1334, 1350, 1360, 1362, 1378, 1386, 1390, 1398, 1402, 1408, 1415, 1430, 1443, 1464, 1477, 1479, 1481, 1484, 1490, 1494, 1495, 1497, 1499, 1505, 1535, 1546, 1553, 1730, 2952, 3013, 3039, 3040, 3044, 3049, 3050, 3052, 3055, 3058, 3059, 3064, 3091, 3099, 3103, 3110, 3118, 3122, 3128, 3133, 3134, 3145, 3158, 3249, 3265, 3284, 3644
Zero-point energy: 271.7 kcal/mol
Entropy at 298.15 K (vibrations below 60 cm^-1 counted as 60): 717.9 J/(mol K)
Rotational constants (GHz): 0.308, 0.148, 0.121

51
CS[C@]1(SCCCn2cccn2)C[C@H]2CCO[C@@H]2[C@H](NC(C)=O)C1 C17H27N3O2S2
C -0.61 3.46 -0.69
S -0.56 1.91 0.22
C -0.33 0.69 -1.12
S 1.13 1.08 -2.17
C 2.47 1.44 -0.99
C 3.74 0.67 -1.36
C 3.76 -0.74 -0.78
N 3.94 -0.71 0.65
C 3.12 -1.16 1.63
C 3.74 -0.91 2.83
C 4.95 -0.29 2.47
N 5.07 -0.18 1.15
C -1.52 0.67 -2.09
C -2.73 0.11 -1.38
C -4.02 -0.12 -2.16
C -4.71 -1.22 -1.32
O -3.72 -1.73 -0.41
C -2.47 -1.29 -0.89
C -1.36 -1.37 0.14
N -1.79 -0.79 1.39
C -1.06 -0.97 2.52
C -1.64 -0.38 3.78
O 0.02 -1.54 2.51
C -0.12 -0.69 -0.47
H 0.27 3.56 -1.32
H -1.51 3.56 -1.29
H -0.60 4.25 0.07
H 2.13 1.19 0.01
H 2.65 2.51 -1.01
H 3.85 0.62 -2.44
H 4.60 1.20 -0.96
H 2.82 -1.26 -0.98
H 4.57 -1.31 -1.22
H 2.17 -1.62 1.42
H 3.36 -1.13 3.81
H 5.74 0.06 3.11
H -1.70 1.67 -2.49
H -1.26 0.03 -2.95
H -2.95 0.74 -0.52
H -3.79 -0.50 -3.16
H -4.64 0.77 -2.27
H -5.53 -0.82 -0.72
H -5.09 -2.03 -1.94
H -2.15 -1.91 -1.75
H -1.09 -2.41 0.33
H -2.75 -0.49 1.47
H -2.71 -0.17 3.70
H -1.12 0.56 3.99
H -1.46 -1.06 4.61
H 0.25 -1.35 -1.25
H 0.65 -0.62 0.30

### CS[C@]1(SCCCn2cccn2)C[C@H]2CCO[C@@H]2[C@@H](NC(C)=O)C1, C17H27N3O2S2

Vibrational wavenumbers, cm⁻¹: 15, 23, 28, 42, 48, 53, 66, 70, 74, 79, 96, 112, 127, 163, 182, 191, 198, 200, 218, 228, 239, 278, 285, 310, 320, 349, 367, 369, 389, 438, 447, 476, 502, 514, 526, 607, 608, 630, 633, 666, 677, 680, 694, 732, 740, 757, 792, 819, 842, 845, 874, 892, 893, 896, 921, 932, 946, 962, 978, 981, 984, 998, 1000, 1010, 1013, 1050, 1060, 1064, 1072, 1085, 1090, 1097, 1112, 1130, 1142, 1154, 1160, 1182, 1192, 1210, 1218, 1229, 1245, 1251, 1264, 1279, 1280, 1288, 1305, 1319, 1323, 1330, 1339, 1351, 1356, 1362, 1374, 1384, 1388, 1392, 1402, 1406, 1412, 1441, 1447, 1473, 1476, 1480, 1484, 1490, 1494, 1494, 1496, 1500, 1504, 1514, 1534, 1541, 1556, 1736, 2926, 3026, 3031, 3034, 3039, 3044, 3051, 3057, 3058, 3060, 3063, 3064, 3080, 3091, 3096, 3111, 3120, 3121, 3131, 3137, 3138, 3145, 3153, 3252, 3260, 3281, 3633
Zero-point energy: 271.9 kcal/mol
Entropy at 298.15 K (vibrations below 60 cm^-1 counted as 60): 718.3 J/(mol K)
Rotational constants (GHz): 0.389, 0.094, 0.083

51
CS[C@]1(SCCCn2cccn2)C[C@H]2CCO[C@@H]2[C@@H](NC(C)=O)C1 C17H27N3O2S2
C 0.06 2.27 2.14
S -0.97 0.98 1.42
C 0.23 0.11 0.35
S 0.81 1.16 -1.03
C -0.71 1.60 -1.90
C -1.05 0.71 -3.08
C -2.32 1.15 -3.78
N -2.21 2.51 -4.28
C -2.85 3.62 -3.84
C -2.35 4.68 -4.56
C -1.40 4.10 -5.41
N -1.31 2.79 -5.24
C -0.49 -1.16 -0.15
C -0.64 -2.17 0.98
C -1.12 -3.58 0.68
C -0.58 -4.36 1.90
O 0.45 -3.54 2.50
C 0.71 -2.48 1.60
C 1.30 -1.25 2.24
N 2.54 -1.57 2.92
C 3.09 -0.67 3.78
C 4.30 -1.15 4.55
O 2.66 0.46 3.90
C 1.52 -0.25 1.10
H 0.59 2.80 1.35
H 0.76 1.85 2.87
H -0.62 2.95 2.64
H -0.57 2.63 -2.23
H -1.51 1.61 -1.15
H -0.23 0.73 -3.80
H -1.17 -0.33 -2.76
H -2.55 0.50 -4.62
H -3.17 1.14 -3.09
H -3.60 3.56 -3.07
H -2.64 5.71 -4.47
H -0.78 4.58 -6.15
H -1.46 -0.90 -0.57
H 0.11 -1.59 -0.96
H -1.26 -1.74 1.77
H -2.20 -3.66 0.60
H -0.67 -3.94 -0.24
H -1.34 -4.52 2.65
H -0.15 -5.32 1.61
H 1.40 -2.83 0.81
H 0.59 -0.84 2.96
H 2.78 -2.54 3.01
H 4.47 -2.22 4.45
H 4.17 -0.89 5.59
H 5.17 -0.62 4.18
H 2.22 -0.69 0.39
H 1.99 0.65 1.49

### CS[C@]1([N+](=O)[O-])C[C@](C)(Cl)N(C(=O)COC(F)(F)F)[C@H]1[N+](=O)[O-], C9H11ClF3N3O6S

Vibrational wavenumbers, cm⁻¹: 29, 34, 37, 56, 65, 76, 91, 93, 101, 107, 130, 143, 166, 182, 197, 208, 226, 229, 263, 267, 280, 290, 312, 339, 356, 384, 413, 422, 435, 449, 478, 514, 569, 600, 613, 626, 630, 653, 678, 714, 734, 735, 751, 786, 826, 851, 868, 898, 927, 941, 986, 988, 995, 1011, 1048, 1061, 1101, 1129, 1154, 1213, 1215, 1219, 1234, 1245, 1274, 1308, 1316, 1324, 1339, 1356, 1362, 1383, 1391, 1400, 1415, 1421, 1471, 1484, 1490, 1499, 1500, 1508, 1614, 1628, 1771, 3051, 3051, 3096, 3111, 3130, 3150, 3156, 3162, 3178, 3181, 3182
Zero-point energy: 144.5 kcal/mol
Entropy at 298.15 K (vibrations below 60 cm^-1 counted as 60): 665.4 J/(mol K)
Rotational constants (GHz): 0.309, 0.194, 0.193

34
CS[C@]1([N+](=O)[O-])C[C@](C)(Cl)N(C(=O)COC(F)(F)F)[C@H]1[N+](=O)[O-] C9H11ClF3N3O6S
C 3.52 -0.58 0.02
S 2.23 0.66 -0.12
C 1.03 0.10 1.12
N 1.52 0.60 2.46
O 2.23 -0.16 3.09
O 1.21 1.73 2.77
C 0.73 -1.39 1.14
C -0.34 -1.59 0.06
C -1.38 -2.62 0.47
Cl 0.45 -2.16 -1.46
N -0.87 -0.24 -0.15
C -1.81 0.03 -1.12
O -2.39 -0.85 -1.72
C -2.12 1.49 -1.43
O -0.95 2.28 -1.69
C -0.44 2.14 -2.93
F -0.13 0.88 -3.21
F 0.66 2.87 -2.99
F -1.28 2.57 -3.87
C -0.29 0.74 0.71
N -1.24 0.94 1.91
O -1.96 1.92 1.85
O -1.25 0.08 2.78
H 4.36 -0.17 -0.55
H 3.21 -1.52 -0.43
H 3.82 -0.71 1.05
H 0.31 -1.64 2.12
H 1.60 -2.02 0.97
H -2.09 -2.78 -0.33
H -1.90 -2.25 1.36
H -0.88 -3.55 0.71
H -2.59 1.97 -0.57
H -2.79 1.50 -2.28
H -0.20 1.72 0.27